One bond to hydrogen stretched or pressed, calculated positions (Å) and forces (eV/Å, ±0.009). Atoms in the order of the SMILES, hydrogens last

molecule                                 bond     relaxed length (Å)  length (Å)  force on H, away from its neighbour (eV/Å)  energy above the relaxed shape (eV)
C=C[C@H](C[C@H](C=C)C(F)F)C(N)=O         C7–H23   1.09                0.95        6.66                                        0.38
CCOC(=O)OCC1CCC1                         C1–H12   1.09                0.95        6.50                                        0.37
O=C(CCCl)O/N=C/c1ccc([N+](=O)[O-])cc1    C16–H25  1.08                1.40        -4.95                                       1.08
c1cc([C@H]2CC[C@@H]([C@@H]3CO3)CC2)ccn1  C4–H18   1.09                0.97        6.14                                        0.35
C=C/C=N/C(=O)CC                          C7–H14   1.10                1.00        3.63                                        0.14
N#CCCOCB(O)O                             O8–H16   0.97                1.06        -3.54                                       0.19

C=C[C@H](C[C@H](C=C)C(F)F)C(N)=O

26
positions, forces
C -1.17 2.15 -2.31 0.03 0.00 0.01
C -0.19 1.94 -1.43 -0.03 -0.02 -0.01
C 0.07 0.63 -0.76 0.00 -0.01 -0.02
C -0.08 0.75 0.76 0.01 -0.01 0.01
C 0.07 -0.59 1.49 0.02 -0.02 0.00
C -0.93 -1.61 1.03 -0.17 -0.02 -0.02
C -0.60 -2.76 0.45 -6.16 1.58 0.99
C -0.07 -0.39 2.98 -0.01 0.03 0.01
F 0.84 0.51 3.44 -0.01 -0.01 0.00
F -1.31 0.11 3.29 0.03 -0.01 -0.01
C 1.48 0.15 -1.14 0.00 0.00 0.01
N 1.59 -0.25 -2.44 -0.03 0.01 -0.04
O 2.41 0.12 -0.36 0.00 0.00 0.00
H -1.32 3.12 -2.77 -0.01 0.01 0.00
H -1.85 1.35 -2.59 0.00 0.00 0.00
H 0.47 2.76 -1.16 0.01 0.01 0.00
H -0.64 -0.11 -1.14 0.01 0.01 0.01
H 0.67 1.44 1.14 0.00 0.00 0.00
H -1.06 1.17 0.97 0.00 0.00 0.00
H 1.07 -0.97 1.33 0.00 0.02 0.01
H -1.98 -1.36 1.18 0.01 0.03 0.01
H -1.35 -3.46 0.12 -0.08 0.05 0.03
H 0.31 -2.99 0.30 6.38 -1.63 -1.02
H 0.05 -1.31 3.55 0.00 0.00 0.01
H 2.52 -0.41 -2.78 -0.01 0.00 0.01
H 0.89 0.02 -3.10 0.03 -0.01 0.03

CCOC(=O)OCC1CCC1

25
positions, forces
C -3.38 -2.28 1.09 -4.22 3.80 2.44
C -2.72 -1.26 1.99 -0.13 0.06 0.06
O -1.83 -0.40 1.24 0.02 0.00 -0.01
C -0.63 -0.92 1.01 0.00 -0.01 0.00
O -0.23 -1.99 1.39 -0.02 0.00 0.00
O 0.07 -0.04 0.29 0.00 0.00 0.00
C 1.41 -0.45 -0.02 0.02 0.04 -0.02
C 2.04 0.63 -0.85 0.02 -0.02 0.02
C 2.03 2.09 -0.34 0.02 0.02 0.03
C 1.85 2.54 -1.81 0.01 -0.01 -0.01
C 1.34 1.12 -2.14 -0.01 -0.01 -0.01
H -2.73 -2.86 0.71 4.45 -3.99 -2.55
H -3.92 -1.78 0.29 -0.07 0.06 0.04
H -4.08 -2.87 1.67 -0.07 0.07 0.03
H -2.16 -1.74 2.79 0.01 0.00 -0.01
H -3.45 -0.57 2.41 0.03 0.00 0.01
H 1.95 -0.62 0.91 -0.01 0.00 0.01
H 1.37 -1.40 -0.56 0.00 -0.02 -0.01
H 3.07 0.32 -1.07 -0.02 0.01 0.00
H 2.90 2.44 0.20 -0.01 0.00 -0.01
H 1.13 2.28 0.24 0.00 -0.01 0.00
H 1.18 3.38 -2.00 0.00 0.01 0.00
H 2.81 2.74 -2.28 -0.01 0.00 0.00
H 1.65 0.67 -3.08 0.00 0.00 0.00
H 0.26 1.05 -2.03 0.00 0.01 0.00

O=C(CCCl)O/N=C/c1ccc([N+](=O)[O-])cc1

26
positions, forces
O -1.15 -0.35 3.15 0.00 -0.02 0.00
C -0.65 -1.36 2.75 0.02 0.03 -0.03
C -0.51 -2.65 3.52 0.00 -0.02 0.02
C -1.13 -2.51 4.89 0.00 -0.03 0.00
Cl -0.96 -4.05 5.78 0.00 0.01 0.00
O -0.09 -1.53 1.51 -0.01 -0.01 0.03
N -0.16 -0.37 0.72 -0.01 0.00 0.02
C 0.37 -0.61 -0.41 0.00 0.02 0.00
C 0.42 0.45 -1.42 0.02 -0.01 -0.09
C 0.98 0.16 -2.67 0.00 0.02 -0.01
C 1.05 1.13 -3.66 -0.02 -0.04 0.09
C 0.55 2.39 -3.37 -0.10 0.35 0.02
N 0.62 3.42 -4.41 -0.06 0.12 0.03
O 1.11 3.11 -5.49 0.02 -0.03 -0.02
O 0.18 4.53 -4.14 0.05 -0.01 -0.13
C -0.01 2.71 -2.14 -1.52 3.93 0.80
C -0.07 1.73 -1.17 -0.11 0.25 0.10
H -0.98 -3.45 2.96 0.00 0.00 0.00
H 0.55 -2.90 3.60 -0.01 0.01 -0.01
H -0.65 -1.74 5.48 0.01 0.01 0.00
H -2.19 -2.29 4.83 -0.01 0.00 0.00
H 0.78 -1.59 -0.65 0.00 -0.01 -0.01
H 1.37 -0.83 -2.86 0.01 -0.02 0.00
H 1.48 0.93 -4.63 0.00 0.01 0.00
H -0.49 4.01 -1.93 1.73 -4.57 -0.82
H -0.50 1.95 -0.20 0.00 -0.02 0.01

c1cc([C@H]2CC[C@@H]([C@@H]3CO3)CC2)ccn1

32
positions, forces
C 2.79 -2.84 0.49 0.01 -0.01 -0.01
C 1.86 -1.81 0.43 0.00 0.01 0.02
C 1.21 -1.54 -0.77 0.04 0.01 0.12
C 0.19 -0.44 -0.89 1.81 -0.16 5.51
C -1.03 -0.71 -0.01 0.04 -0.01 0.17
C -2.08 0.39 -0.15 -0.01 0.01 -0.01
C -1.51 1.79 0.13 0.02 -0.01 0.01
C -1.22 1.98 1.59 0.00 -0.01 -0.01
C -2.20 2.61 2.48 0.02 0.00 0.01
O -1.05 3.33 2.02 -0.01 0.00 0.00
C -0.26 2.04 -0.72 0.00 0.01 -0.03
C 0.78 0.94 -0.57 0.03 0.01 0.16
C 1.54 -2.34 -1.86 0.00 0.01 0.03
C 2.48 -3.36 -1.70 0.00 0.00 0.00
N 3.11 -3.62 -0.55 -0.01 0.02 -0.02
H 3.30 -3.06 1.42 0.01 0.00 0.00
H 1.66 -1.22 1.32 0.00 -0.01 -0.02
H -0.11 -0.42 -1.81 -1.90 0.12 -5.84
H -1.47 -1.67 -0.28 0.00 0.00 -0.01
H -0.71 -0.79 1.03 -0.03 0.00 -0.01
H -2.46 0.38 -1.18 -0.01 0.01 0.00
H -2.93 0.19 0.50 0.01 0.00 -0.01
H -2.26 2.54 -0.13 -0.02 0.01 -0.01
H -0.51 1.30 2.05 0.00 -0.01 0.00
H -2.20 2.38 3.54 0.00 0.00 0.00
H -3.14 2.94 2.06 -0.01 0.00 -0.01
H 0.17 3.01 -0.45 0.00 -0.01 0.00
H -0.56 2.10 -1.77 -0.01 0.01 0.01
H 1.64 1.14 -1.22 0.01 0.00 -0.01
H 1.18 0.93 0.46 0.01 0.02 -0.02
H 1.08 -2.18 -2.82 -0.01 -0.01 -0.03
H 2.74 -3.99 -2.54 0.00 0.01 0.01

C=C/C=N/C(=O)CC

17
positions, forces
C -1.09 -0.38 -3.70 0.01 0.00 0.02
C -1.10 0.35 -2.57 -0.01 -0.01 -0.02
C -0.61 -0.20 -1.32 0.01 -0.02 0.00
N -0.61 0.49 -0.24 0.00 0.02 0.01
C -0.15 -0.18 0.92 0.03 -0.10 -0.03
O -0.50 -1.30 1.21 0.00 0.01 0.00
C 0.75 0.67 1.78 1.77 -2.79 -0.86
C 1.26 -0.06 3.00 0.04 -0.05 -0.04
H -1.46 0.02 -4.63 0.00 0.01 -0.01
H -0.70 -1.39 -3.70 0.00 0.00 0.00
H -1.48 1.36 -2.55 0.00 0.00 0.00
H -0.24 -1.23 -1.32 0.00 0.01 0.00
H 1.57 1.02 1.14 0.04 -0.06 -0.02
H 0.23 1.49 2.02 -1.87 2.97 0.91
H 1.83 -0.94 2.72 -0.01 0.01 0.02
H 0.43 -0.39 3.63 0.00 0.00 0.01
H 1.91 0.59 3.59 0.00 0.00 0.00

N#CCCOCB(O)O

17
positions, forces
N -2.10 0.43 -4.10 0.00 0.00 0.01
C -1.62 0.72 -3.09 0.00 0.00 -0.01
C -1.02 1.04 -1.80 0.01 -0.01 0.02
C -0.53 -0.21 -1.09 -0.03 0.02 -0.01
O 0.04 0.19 0.12 0.00 0.00 -0.01
C 0.51 -0.91 0.90 0.01 -0.05 0.00
B 1.16 -0.34 2.22 -0.06 0.14 -0.12
O 1.22 1.00 2.44 -1.38 1.80 -2.52
O 1.67 -1.21 3.13 0.03 -0.01 0.05
H -0.18 1.72 -1.96 0.00 0.00 -0.01
H -1.75 1.56 -1.18 0.00 0.00 -0.01
H 0.20 -0.74 -1.71 0.01 0.00 0.00
H -1.37 -0.89 -0.92 0.00 0.00 0.00
H 1.24 -1.49 0.33 -0.02 0.02 0.00
H -0.32 -1.59 1.13 0.00 0.01 0.00
H 0.78 1.52 1.63 1.43 -1.90 2.63
H 2.04 -0.76 3.89 -0.01 -0.01 -0.02